## Calculated geometry and vibrations of Cc1ccc2cc(N)oc2c1, C9H9NO (gas phase, Å, at the energy minimum)

20
C9H9NO
C 2.048 1.969 1.828
C -0.213 -1.073 1.399
H -2.048 -2.538 -0.649
H -1.607 -0.677 -3.961
H -0.547 -1.910 1.996
O -0.681 0.184 -1.906
N -2.130 -1.055 -3.188
H 1.010 -0.257 2.950
C -0.169 0.191 -0.631
H 2.683 1.500 2.578
C -1.499 -1.631 -0.827
H 1.483 2.761 2.322
H 1.040 1.965 -0.726
C 0.665 -0.136 1.931
C -1.472 -0.923 -1.983
C 1.128 0.964 1.194
C 0.703 1.133 -0.124
H 2.691 2.437 1.084
C -0.644 -0.910 0.083
H -2.438 -1.995 -3.370

Harmonic vibrations (cm^-1): 30, 110, 188, 212, 240, 285, 352, 359, 434, 447, 501, 578, 605, 630, 684, 712, 746, 764, 775, 822, 857, 873, 946, 957, 993, 1022, 1062, 1103, 1140, 1156, 1196, 1234, 1298, 1312, 1374, 1416, 1418, 1466, 1497, 1504, 1532, 1628, 1633, 1676, 1689, 3036, 3102, 3125, 3173, 3195, 3197, 3263, 3564, 3672
Zero-point energy: 4.388 eV
Entropy at 298.15 K (vibrations below 60 cm^-1 counted as 60): 396.2 J/(mol K)
Rotational constants (GHz): 3.238, 0.725, 0.595